Calculated positions (bohr), relaxed molecules. Atoms in the order of the SMILES, hydrogens last

C/C=C\[C@H]1C[C@@H]1CC(=O)O

atom x y z
C1 -2.107 2.650 -4.557
C2 -2.424 -0.129 -4.150
C3 -2.152 -1.380 -1.972
C4 -1.488 -0.289 0.502
C5 -2.395 -1.584 2.883
C6 0.342 -1.691 2.183
C7 2.244 -0.166 3.672
C8 4.277 0.789 1.935
O9 4.421 2.898 1.098
O10 5.936 -1.047 1.316
H11 -1.537 3.639 -2.849
H12 -3.863 3.494 -5.232
H13 -0.676 3.009 -5.997
H14 -2.917 -1.227 -5.808
H15 -2.427 -3.414 -1.987
H16 -1.350 1.744 0.602
H17 -3.505 -3.282 2.655
H18 -2.930 -0.401 4.456
H19 1.039 -3.467 1.449
H20 3.086 -1.316 5.158
H21 1.333 1.470 4.517
H22 7.099 -0.303 0.124

Bonds of each atom but hydrogen, with their lengths:
C1: C2 2.826, H11 2.054, H12 2.062, H13 2.062
C2: C1 2.826, C3 2.526, H14 2.049
C3: C2 2.526, C4 2.784, H15 2.053
C4: C3 2.784, C5 2.858, C6 2.853, H16 2.040
C5: C4 2.858, C6 2.827, H17 2.041, H18 2.040
C6: C4 2.853, C5 2.827, C7 2.857, H19 2.044
C7: C6 2.857, C8 2.839, H20 2.059, H21 2.054
C8: C7 2.839, O9 2.274, O10 2.551
O9: C8 2.274
O10: C8 2.551, H22 1.824

C2=C3 Z: C1 and C4 on the same side

COc1ccc([C@H]2O[C@@H]2c2ccc(Cl)cc2)cc1

atom x y z
C1 -6.600 -8.642 2.445
O2 -5.362 -7.982 0.172
C3 -3.639 -6.082 0.293
C4 -3.048 -4.747 2.477
C5 -1.239 -2.832 2.369
C6 -0.028 -2.230 0.121
C7 1.835 -0.144 0.044
O8 3.574 -0.121 -2.023
C9 1.744 1.857 -1.895
C10 2.698 4.441 -1.392
C11 1.132 6.516 -1.808
C12 1.960 8.951 -1.276
C13 4.387 9.293 -0.338
Cl14 5.434 12.319 0.333
C15 5.986 7.252 0.064
C16 5.133 4.829 -0.465
C17 -0.633 -3.598 -2.055
C18 -2.416 -5.504 -1.976
H19 -7.882 -10.167 1.968
H20 -7.676 -7.050 3.199
H21 -5.254 -9.291 3.865
H22 -3.952 -5.170 4.255
H23 -0.774 -1.807 4.077
H24 2.678 0.376 1.842
H25 0.247 1.708 -3.289
H26 -0.752 6.234 -2.550
H27 0.752 10.565 -1.590
H28 7.873 7.568 0.774
H29 6.361 3.219 -0.191
H30 0.345 -3.178 -3.802
H31 -2.888 -6.585 -3.641

Bonds of each atom but hydrogen, with their lengths:
C1: O2 2.671, H19 2.049, H20 2.064, H21 2.061
O2: C1 2.671, C3 2.568
C3: O2 2.568, C4 2.627, C18 2.642
C4: C3 2.627, C5 2.637, H22 2.039
C5: C4 2.637, C6 2.623, H23 2.046
C6: C5 2.623, C7 2.798, C17 2.641
C7: C6 2.798, O8 2.701, C9 2.788, H24 2.053
O8: C7 2.701, C9 2.698
C9: C7 2.788, O8 2.698, C10 2.800, H25 2.051
C10: C9 2.800, C11 2.633, C16 2.634
C11: C10 2.633, C12 2.626, H26 2.044
C12: C11 2.626, C13 2.624, H27 2.040
C13: C12 2.624, Cl14 3.272, C15 2.624
Cl14: C13 3.272
C15: C13 2.624, C16 2.623, H28 2.041
C16: C10 2.634, C15 2.623, H29 2.043
C17: C6 2.641, C18 2.611, H30 2.046
C18: C3 2.642, C17 2.611, H31 2.040

O=[N+]([O-])N1C[C@H]1c1ccccc1

atom x y z
O1 1.586 -3.721 -5.529
N2 -0.596 -3.023 -5.480
O3 -2.147 -3.193 -7.162
N4 -1.474 -2.040 -3.127
C5 -2.741 0.397 -3.333
C6 -0.119 0.229 -2.289
C7 0.442 0.455 0.447
C8 -0.923 -0.917 2.236
C9 -0.413 -0.616 4.792
C10 1.457 1.053 5.584
C11 2.827 2.417 3.806
C12 2.322 2.114 1.244
H13 -2.982 1.148 -5.214
H14 -4.316 0.617 -2.052
H15 1.366 0.852 -3.551
H16 -2.349 -2.243 1.615
H17 -1.473 -1.692 6.169
H18 1.851 1.283 7.575
H19 4.289 3.707 4.407
H20 3.393 3.171 -0.141

Bonds of each atom but hydrogen, with their lengths:
O1: N2 2.291
N2: O1 2.291, O3 2.294, N4 2.697
O3: N2 2.294
N4: N2 2.697, C5 2.754, C6 2.772
C5: N4 2.754, C6 2.827, H13 2.040, H14 2.042
C6: N4 2.772, C5 2.827, C7 2.802, H15 2.046
C7: C6 2.802, C8 2.636, C12 2.631
C8: C7 2.636, C9 2.624, H16 2.044
C9: C8 2.624, C10 2.629, H17 2.044
C10: C9 2.629, C11 2.627, H18 2.043
C11: C10 2.627, C12 2.629, H19 2.040
C12: C7 2.631, C11 2.629, H20 2.045

CSCSCCO

atom x y z
C1 2.236 -4.430 -2.867
S2 0.213 -4.044 -0.164
C3 1.693 -1.319 1.238
S4 1.585 1.561 -0.600
C5 -1.781 2.134 -0.655
C6 -2.782 3.070 1.865
O7 -1.549 5.287 2.685
H8 4.152 -4.893 -2.281
H9 2.238 -2.718 -4.004
H10 1.473 -5.986 -3.969
H11 3.692 -1.688 1.564
H12 0.788 -1.045 3.063
H13 -2.731 0.403 -1.246
H14 -2.055 3.570 -2.104
H15 -2.636 1.572 3.288
H16 -4.776 3.544 1.673
H17 0.238 4.979 2.519

Bonds of each atom but hydrogen, with their lengths:
C1: S2 3.398, H8 2.056, H9 2.055, H10 2.054
S2: C1 3.398, C3 3.403
C3: S2 3.403, S4 3.418, H11 2.059, H12 2.055
S4: C3 3.418, C5 3.415
C5: S4 3.415, C6 2.869, H13 2.061, H14 2.058
C6: C5 2.869, O7 2.666, H15 2.071, H16 2.059
O7: C6 2.666, H17 1.821

CC(=O)OC[C@H]([SiH3])Br

atom x y z
C1 2.749 0.989 -5.260
C2 1.267 -0.264 -3.201
O3 1.358 -2.469 -2.645
O4 -0.215 1.423 -1.994
C5 -1.679 0.426 0.049
C6 -0.144 -0.051 2.409
Si7 -2.079 -1.328 5.111
Br8 1.394 3.096 3.602
H9 3.764 -0.429 -6.330
H10 4.076 2.317 -4.417
H11 1.490 2.058 -6.483
H12 -2.543 -1.350 -0.545
H13 -3.134 1.835 0.388
H14 1.432 -1.298 1.982
H15 -3.215 -3.758 4.337
H16 -0.426 -1.697 7.314
H17 -4.097 0.504 5.684

Bonds of each atom but hydrogen, with their lengths:
C1: C2 2.829, H9 2.046, H10 2.058, H11 2.055
C2: C1 2.829, O3 2.276, O4 2.549
O3: C2 2.276
O4: C2 2.549, C5 2.704
C5: O4 2.704, C6 2.855, H12 2.062, H13 2.054
C6: C5 2.855, Si7 3.560, Br8 3.700, H14 2.055
Si7: C6 3.560, H15 2.792, H16 2.779, H17 2.785
Br8: C6 3.700

C6 [C@H]: H14, Si7, Br8 anticlockwise seen from C5

OCCCCC(F)(F)F

atom x y z
O1 1.187 -2.736 4.370
C2 2.449 -0.458 3.714
C3 2.224 -0.117 0.887
C4 -0.505 0.167 0.025
C5 -0.670 0.520 -2.823
C6 -3.333 0.865 -3.741
F7 -4.441 2.892 -2.702
F8 -3.412 1.186 -6.252
F9 -4.791 -1.132 -3.204
H10 1.305 -2.966 6.162
H11 4.440 -0.547 4.257
H12 1.588 1.153 4.686
H13 3.313 1.550 0.340
H14 3.090 -1.745 -0.042
H15 -1.578 -1.494 0.589
H16 -1.359 1.792 0.970
H17 0.101 -1.113 -3.814
H18 0.390 2.180 -3.426

Bonds of each atom but hydrogen, with their lengths:
O1: C2 2.686, H10 1.811
C2: O1 2.686, C3 2.856, H11 2.066, H12 2.069
C3: C2 2.856, C4 2.876, H13 2.065, H14 2.065
C4: C3 2.876, C5 2.875, H15 2.056, H16 2.065
C5: C4 2.875, C6 2.838, H17 2.060, H18 2.060
C6: C5 2.838, F7 2.533, F8 2.533, F9 2.530
F7: C6 2.533
F8: C6 2.533
F9: C6 2.530

N#Cc1ccc(CN)[nH]1

atom x y z
N1 1.113 -4.023 6.780
C2 0.981 -3.360 4.696
C3 0.804 -2.535 2.157
C4 1.664 -3.648 -0.042
C5 1.037 -1.997 -2.047
C6 -0.192 0.059 -1.018
C7 -1.367 2.340 -2.192
N8 -1.197 4.471 -0.439
N9 -0.326 -0.289 1.524
H10 2.636 -5.430 -0.153
H11 1.429 -2.277 -4.022
H12 -3.368 1.984 -2.535
H13 -0.482 2.665 -4.030
H14 -2.286 5.919 -1.043
H15 0.601 5.117 -0.352
H16 -1.047 1.005 2.715

Bonds of each atom but hydrogen, with their lengths:
N1: C2 2.191
C2: N1 2.191, C3 2.676
C3: C2 2.676, C4 2.610, N9 2.593
C4: C3 2.610, C5 2.672, H10 2.033
C5: C4 2.672, C6 2.607, H11 2.033
C6: C5 2.607, C7 2.822, N9 2.569
C7: C6 2.822, N8 2.765, H12 2.061, H13 2.066
N8: C7 2.765, H14 1.910, H15 1.913
N9: C3 2.593, C6 2.569, H16 1.901

C#CCc1ncccc1-c1ccncc1

atom x y z
C1 1.045 5.608 -1.950
C2 1.854 3.533 -2.416
C3 2.800 0.997 -2.974
C4 0.752 -0.998 -2.822
N5 0.312 -2.237 -4.976
C6 -1.533 -3.957 -5.023
C7 -3.040 -4.504 -2.951
C8 -2.573 -3.226 -0.712
C9 -0.632 -1.451 -0.603
C10 -0.141 -0.104 1.799
C11 2.198 -0.182 3.001
C12 2.515 1.103 5.268
N13 0.691 2.428 6.402
C14 -1.554 2.474 5.249
C15 -2.061 1.253 2.984
H16 0.341 7.438 -1.527
H17 3.552 0.934 -4.888
H18 4.345 0.559 -1.684
H19 -1.811 -4.918 -6.804
H20 -4.526 -5.897 -3.087
H21 -3.678 -3.607 0.966
H22 3.751 -1.251 2.210
H23 4.322 1.063 6.225
H24 -3.021 3.548 6.187
H25 -3.911 1.392 2.128

Bonds of each atom but hydrogen, with their lengths:
C1: C2 2.275, H16 2.006
C2: C1 2.275, C3 2.764
C3: C2 2.764, C4 2.863, H17 2.057, H18 2.060
C4: C3 2.863, N5 2.524, C9 2.654
N5: C4 2.524, C6 2.523
C6: N5 2.523, C7 2.620, H19 2.043
C7: C6 2.620, C8 2.620, H20 2.041
C8: C7 2.620, C9 2.632, H21 2.045
C9: C4 2.654, C8 2.632, C10 2.797
C10: C9 2.797, C11 2.631, C15 2.633
C11: C10 2.631, C12 2.625, H22 2.045
C12: C11 2.625, N13 2.524, H23 2.045
N13: C12 2.524, C14 2.524
C14: N13 2.524, C15 2.623, H24 2.046
C15: C10 2.633, C14 2.623, H25 2.043